Enthalpies of isomers (calculated, isolated molecules, 298.15 K, machine-learned potential, ±1 kJ/mol)

C16H23ClN2O3S:

| isomer | ΔH relative to the lowest isomer listed (kJ/mol) |
| --- | --- |
| CC(=O)c1nc(C(=O)N[C@@H]2CCC[C@H](Cl)[C@]2(CO)C(C)C)cs1 | 14 |
| CC(=O)c1nc(C(=O)N[C@@H]2CCC[C@H](Cl)[C@@]2(CO)C(C)C)cs1 | 4 |
| CC(=O)c1nc(C(=O)N[C@@H]2CCC[C@@H](Cl)[C@]2(CO)C(C)C)cs1 | 3 |
| CC(=O)c1nc(C(=O)N[C@@H]2CCC[C@@H](Cl)[C@@]2(CO)C(C)C)cs1 | 0 |

C12H21NO2S:

| isomer | ΔH relative to the lowest isomer listed (kJ/mol) |
| --- | --- |
| CO[C@@H]1[C@@H]2CCC[C@@H](NC(C)=O)[C@@H]2C[C@@H]1S | 5 |
| CO[C@@H]1[C@H]2CCC[C@@H](NC(C)=O)[C@@H]2C[C@@H]1S | 1 |
| CO[C@@H]1[C@@H]2CCC[C@H](NC(C)=O)[C@H]2C[C@@H]1S | 0 |
| CO[C@@H]1[C@@H]2CCC[C@@H](NC(C)=O)[C@H]2C[C@H]1S | 0 |

C5H8F3N:

| isomer | ΔH relative to the lowest isomer listed (kJ/mol) |
| --- | --- |
| CC[N@@]1C[C@H]1C(F)(F)F | 15 |
| CC[N@@]1C[C@@H]1C(F)(F)F | 0 |

C11H18O:

| isomer | ΔH relative to the lowest isomer listed (kJ/mol) |
| --- | --- |
| C=CCCC(=O)/C=C\C(C)(C)C | 23 |
| C=CCCC(=O)/C=C/C(C)(C)C | 0 |